Calculated enthalpies of homolysis (gas phase, 298.15 K, some bonds left out, machine-learned potential, ±0.02 eV)

C=CCC1=CC1C:

bond,radicals formed,enthalpy of homolysis (eV)
C-C,[CH]=C + [CH2]C1=CC1C,3.669
C-C,[CH2]C=C + CC1[C]=C1,3.681
C-C,C=CCC1=C[CH]1 + [CH3],3.874
C-H,[CH]=CCC1=CC1C + [H],4.823
C-H,C=[C]CC1=CC1C + [H],4.692
C-H,C=C[CH]C1=CC1C + [H],3.234
C-H,C=CCC1=[C]C1C + [H],4.629
C-H,C=CCC1=C[C]1C + [H],4.256
C-H,[CH2]C1C=C1CC=C + [H],4.192

C=CCC1=CC1CN:

bond,radicals formed,enthalpy of homolysis (eV)
C-C,[CH]=C + [CH2]C1=CC1CN,3.685
C-C,[CH2]C=C + NCC1[C]=C1,3.702
C-C,C=CCC1=C[CH]1 + [CH2]N,3.583
C-N,[CH2]C1C=C1CC=C + [NH2],3.535
C-H,[CH]=CCC1=CC1CN + [H],4.827
C-H,C=[C]CC1=CC1CN + [H],4.705
C-H,C=C[CH]C1=CC1CN + [H],3.241
C-H,C=CCC1=[C]C1CN + [H],4.638
C-H,C=CCC1=C[C]1CN + [H],4.275
C-H,C=CCC1=CC1[CH]N + [H],3.995
N-H,C=CCC1=CC1C[NH] + [H],4.335

C=CCC1C=C1:

bond,radicals formed,enthalpy of homolysis (eV)
C-C,[CH]=C + [CH2]C1C=C1,4.155
C-C,[CH2]C=C + [CH]1C=C1,3.270
C-H,[CH]=CCC1C=C1 + [H],4.818
C-H,C=[C]CC1C=C1 + [H],4.656
C-H,C=C[CH]C1C=C1 + [H],3.575
C-H,C=CC[C]1C=C1 + [H],4.310
C-H,C=CCC1[C]=C1 + [H],4.677

C=CCC1C=C1CC(=O)O:

bond,radicals formed,enthalpy of homolysis (eV)
C-C,[CH]=C + [CH2]C1C=C1CC(=O)O,4.176
C-C,[CH2]C=C + O=C(O)CC1=C[CH]1,3.264
C-C,C=CCC1[C]=C1 + [CH2]C(=O)O,4.150
C-C,[CH2]C1=CC1CC=C + O=[C]O,3.308
C-O,C=CCC1C=C1C[C]=O + [OH],4.731
C-H,[CH]=CCC1C=C1CC(=O)O + [H],4.817
C-H,C=[C]CC1C=C1CC(=O)O + [H],4.645
C-H,C=C[CH]C1C=C1CC(=O)O + [H],3.597
C-H,C=CC[C]1C=C1CC(=O)O + [H],4.310
C-H,C=CCC1[C]=C1CC(=O)O + [H],4.664
C-H,C=CCC1C=C1[CH]C(=O)O + [H],3.517
O-H,C=CCC1C=C1CC([O])=O + [H],4.767

C=CCC1C=C1[N+](=O)[O-]:

bond,radicals formed,enthalpy of homolysis (eV)
C-C,[CH]=C + [CH2]C1C=C1[N+](=O)[O-],4.209
C-C,[CH2]C=C + O=[N+]([O-])C1=C[CH]1,2.911
C-H,[CH]=CCC1C=C1[N+](=O)[O-] + [H],4.849
C-H,C=[C]CC1C=C1[N+](=O)[O-] + [H],4.682
C-H,C=C[CH]C1C=C1[N+](=O)[O-] + [H],3.632
C-H,C=CC[C]1C=C1[N+](=O)[O-] + [H],3.773
C-H,C=CCC1[C]=C1[N+](=O)[O-] + [H],4.830
C-N,C=CCC1[C]=C1 + O=[N+][O-],2.661

C=CCC1C=C1c1ccc(C#N)cc1:

bond,radicals formed,enthalpy of homolysis (eV)
C-C,[CH]=C + [CH2]C1C=C1c1ccc(C#N)cc1,4.187
C-C,[CH2]C=C + N#Cc1ccc(C2=C[CH]2)cc1,2.989
C-C,C=CCC1[C]=C1 + N#Cc1cc[c]cc1,5.106
C-C,C=CCC1C=C1c1cc[c]cc1 + [C]#N,5.801
C-H,[CH]=CCC1C=C1c1ccc(C#N)cc1 + [H],4.823
C-H,C=[C]CC1C=C1c1ccc(C#N)cc1 + [H],4.669
C-H,C=C[CH]C1C=C1c1ccc(C#N)cc1 + [H],3.600
C-H,C=CC[C]1C=C1c1ccc(C#N)cc1 + [H],3.889
C-H,C=CCC1[C]=C1c1ccc(C#N)cc1 + [H],4.703
C-H,C=CCC1C=C1c1[c]cc(C#N)cc1 + [H],4.976
C-H,C=CCC1C=C1c1c[c]c(C#N)cc1 + [H],4.965

CC#CC1=CC1N:

bond,radicals formed,enthalpy of homolysis (eV)
C-C,[C]#CC + NC1[C]=C1,5.685
C-N,CC#CC1=C[CH]1 + [NH2],3.847
C-H,[CH2]C#CC1=CC1N + [H],3.800
C-H,CC#CC1=[C]C1N + [H],4.380
C-H,CC#CC1=C[C]1N + [H],4.302
N-H,CC#CC1=CC1[NH] + [H],4.163

CC#CC1=CC1Oc1ccccc1:

bond,radicals formed,enthalpy of homolysis (eV)
C-C,[C]#CC + [C]1=CC1Oc1ccccc1,5.936
C-O,CC#CC1=C[CH]1 + [O]c1ccccc1,3.106
C-H,[CH2]C#CC1=CC1Oc1ccccc1 + [H],3.834
C-H,CC#CC1=[C]C1Oc1ccccc1 + [H],4.619
C-H,CC#CC1=C[C]1Oc1ccccc1 + [H],4.373
C-H,CC#CC1=CC1Oc1[c]cccc1 + [H],4.907
C-H,CC#CC1=CC1Oc1c[c]ccc1 + [H],4.866
C-H,CC#CC1=CC1Oc1cc[c]cc1 + [H],4.924